**Fish of single atoms of Cl and Na, Na7Cl7, computed**

Start (Å):
Cl (5.68, 1.16, 0.02); Cl (3.00, 2.54, 0.00); Na (0.46, 3.90, 0.03); Cl (-1.80, 2.41, -0.01); Na (-3.95, 0.72, 0.05); Na (-6.12, -1.29, 0.05); Na (-8.27, -2.82, -0.02); Cl (-8.14, -0.05, -0.06); Cl (-8.29, 2.87, 0.01); Na (-6.18, 1.31, -0.05); Na (-1.84, -2.54, 0.01); Cl (0.41, -3.71, 0.03); Cl (3.11, -2.55, -0.02); Na (5.51, -1.28, -0.00)

Relaxed: Na7Cl7
Energy released: 17.1 eV, ±2%

---

**Stick-man of single atoms of C, Cl and Mg, C3Cl4Mg12**

Start (Å):
Mg 2.08 -0.03 0.01
Mg 0.98 1.77 0.07
Mg -1.07 1.72 0.01
Mg -2.01 0.03 0.06
Mg -0.90 -1.74 0.06
Mg 0.98 -1.75 0.03
C -0.06 -3.96 -0.05
C 0.01 -5.98 -0.05
C 0.09 -7.92 0.02
Cl -4.65 -3.81 -0.02
Cl -2.91 -3.82 0.04
Cl 3.18 -1.42 -0.02
Cl 4.73 -0.19 0.09
Mg -3.34 -13.21 -0.04
Mg -2.33 -11.69 0.07
Mg -1.43 -10.22 -0.08
Mg 1.35 -10.17 0.01
Mg 2.36 -11.69 -0.22
Mg 3.32 -13.27 0.09

Relaxed: C3Cl4Mg12
Energy released: 1398 kcal/mol, ±2%

Heated to 2200 K, 1.5 ps at each temperature: C3Cl4Mg7 and 5 Mg

---

**Wheel of single atoms of F and Li, Li21F5**

Start (Å):
Li (4.56, 1.62, -0.04); Li (3.69, 3.06, 0.08); Li (2.49, 4.33, -0.04); Li (0.88, 4.84, -0.06); Li (-0.77, 4.77, -0.09); Li (-2.56, 4.24, 0.02); Li (-3.68, 3.13, -0.05); Li (-4.62, 1.72, 0.03); Li (-5.05, -0.01, -0.06); Li (-4.65, -1.69, 0.03); Li (-3.77, -3.14, 0.03); Li (-2.48, -4.35, 0.01); Li (-0.93, -4.84, -0.03); Li (0.86, -4.75, 0.07); Li (2.47, -4.38, 0.02); Li (3.71, -3.13, -0.05); Li (4.69, -1.70, -0.03); F (-3.40, -0.01, -0.04); F (-1.60, 0.09, 0.04); F (0.02, 0.03, -0.06); F (1.64, 0.01, -0.02); F (3.45, 0.08, 0.00); Li (-0.10, -3.29, 0.09); Li (-0.07, -1.64, -0.04); Li (-0.00, 1.81, 0.01); Li (-0.11, 3.20, -0.07)

Relaxed: Li21F5
Energy released: 5471 kJ/mol, ±2%

Relaxed positions (Å):
Li 2.36 0.99 1.34
Li 0.62 3.57 1.18
Li 1.76 2.67 -1.33
Li -0.38 5.31 -1.25
Li -4.04 4.85 -0.74
Li -1.99 4.70 1.45
Li -1.78 -0.01 -2.21
Li -1.58 1.44 2.25
Li -4.01 2.50 1.33
Li -2.47 -0.07 0.46
Li -1.95 -3.06 -1.72
Li 0.53 -2.04 -2.52
Li 0.33 -5.19 -2.52
Li 3.14 -5.73 0.13
Li 2.90 -3.52 -1.79
Li 2.54 -2.66 1.18
Li 2.44 -0.63 -0.76
F -3.25 0.99 1.69
F -1.82 1.15 -0.90
F -0.79 -0.00 1.35
F 0.82 -3.02 1.46
F 2.27 -0.77 1.11
Li 0.63 -4.01 0.01
Li 0.40 -1.33 1.37
Li -0.17 0.94 -0.11
Li -1.84 2.96 -0.71

Heated to 2200 K, 1.5 ps at each temperature: Li12F4, Li2F, 2 Li2 and 3 Li